Computed bond strengths (isolated molecules, 298.15 K, from a machine-learned potential, ±1.9 kJ/mol):

c1noc2c1NCC2:

bond	radicals formed	bond dissociation enthalpy (kJ/mol)
C-H	[CH]1CNc2cnoc21 + hydrogen atom, [H]	338.2
N-H	c1noc2c1[N]CC2 + hydrogen atom, [H]	339.1
C-H	[CH]1Cc2oncc2N1 + hydrogen atom, [H]	382.1
C-H	[c]1noc2c1NCC2 + hydrogen atom, [H]	488.6

COC(=O)CC(N)=S:

bond	radicals formed	bond dissociation enthalpy (kJ/mol)
C-C	[CH2]C(=O)OC + N[C]=S	343.3
C-C	CO[C]=O + [CH2]C(N)=S	355.1
C-H	COC(=O)[CH]C(N)=S + hydrogen atom, [H]	358.9
C-O	methyl radical, [CH3] + NC(=S)CC([O])=O	378.9
N-H	COC(=O)CC([NH])=S + hydrogen atom, [H]	408.3
C-H	[CH2]OC(=O)CC(N)=S + hydrogen atom, [H]	418.9
C-O	methoxy radical, C[O] + NC(=S)C[C]=O	425.5
C-N	COC(=O)C[C]=S + amino radical, [NH2]	428.0

CP(C)C1=CC1P(C)C:

bond	radicals formed	bond dissociation enthalpy (kJ/mol)
C-P	methyl radical, [CH3] + C[P]C1=CC1P(C)C	291.1
C-P	C[P]C1C=C1P(C)C + methyl radical, [CH3]	305.2
C-P	CP(C)C1=C[CH]1 + C[P]C	307.8
C-P	C[P]C + CP(C)C1[C]=C1	362.3
C-H	CP(C)[C]1C=C1P(C)C + hydrogen atom, [H]	388.2
C-H	[CH2]P(C)C1C=C1P(C)C + hydrogen atom, [H]	407.9
C-H	[CH2]P(C)C1=CC1P(C)C + hydrogen atom, [H]	412.1
C-H	CP(C)C1=[C]C1P(C)C + hydrogen atom, [H]	445.7